Computed geometry and vibrations (isolated molecules, Å, at the energy minimum)

CC#C[C@H](O)/C=C\OC(F)(F)F, C7H7F3O2

Frequencies (harmonic, cm-1): 9, 15, 19, 67, 94, 116, 143, 200, 230, 260, 317, 333, 421, 435, 486, 507, 547, 591, 627, 630, 725, 758, 831, 903, 935, 1029, 1054, 1059, 1063, 1124, 1166, 1211, 1240, 1277, 1296, 1323, 1352, 1383, 1420, 1456, 1491, 1492, 1744, 2314, 3051, 3052, 3127, 3128, 3210, 3233, 3836
Zero-point energy: 83.4 kcal/mol
Entropy at 298.15 K (vibrations below 60 cm^-1 counted as 60): 481.5 J/(mol K)
Rotational constants (GHz): 1.662, 0.372, 0.337

19
C7H7F3O2
F 1.401 -1.317 -3.809
O 1.522 1.676 1.196
C -0.621 -0.748 2.411
O 0.612 -0.147 -2.181
H 1.471 -0.075 0.090
C -0.113 1.244 -0.427
H -0.757 2.040 -0.085
C 0.788 0.614 0.591
H -0.838 1.348 -2.421
C 0.009 -0.135 1.584
F 0.995 0.768 -4.173
H -2.243 -1.978 2.939
C -0.177 0.889 -1.701
H -1.755 -0.829 4.183
C 0.592 -0.320 -3.517
F -0.629 -0.615 -3.967
C -1.387 -1.493 3.404
H 1.900 1.339 2.011
H -0.772 -2.261 3.871

CC#C[C@H](O)/C=C/P(C)C, C8H13OP

Frequencies (harmonic, cm-1): 15, 25, 54, 72, 120, 127, 150, 198, 208, 245, 257, 282, 290, 314, 344, 368, 437, 556, 608, 690, 721, 725, 806, 830, 857, 895, 934, 968, 998, 1009, 1054, 1058, 1062, 1178, 1221, 1251, 1314, 1314, 1330, 1353, 1419, 1421, 1467, 1467, 1476, 1482, 1492, 1492, 1670, 2315, 3024, 3026, 3050, 3061, 3108, 3112, 3112, 3124, 3126, 3128, 3130, 3156, 3820
Zero-point energy: 118.5 kcal/mol
Entropy at 298.15 K (vibrations below 60 cm^-1 counted as 60): 490.1 J/(mol K)
Rotational constants (GHz): 1.452, 0.532, 0.443

23
C8H13OP
H 2.755 3.204 0.239
H 3.801 1.013 -1.260
H 0.273 0.076 0.306
H -3.065 0.412 -0.629
C 0.130 0.664 -0.598
H -0.450 -2.677 2.696
H 2.737 -0.243 -1.893
H -1.859 -3.647 2.268
C 1.836 2.631 0.364
C -1.040 0.598 -1.237
P 1.481 1.719 -1.194
C -2.222 -0.248 -0.836
H 1.027 3.329 0.571
C 2.854 0.498 -1.104
C -1.512 -2.634 2.462
H 1.953 1.956 1.213
H -2.039 -2.256 3.335
C -1.969 -1.075 0.348
O -2.657 -1.033 -1.944
C -1.755 -1.780 1.304
H -1.962 -1.670 -2.130
H 2.882 -0.010 -0.139
H -1.201 1.175 -2.142